Relaxed molecules, calculated positions (Å). Atoms in the order of the SMILES, hydrogens last

atom,x (Å),y (Å),z (Å)
C1,-3.308,2.344,2.665
O2,-3.316,1.278,1.738
C3,-2.248,1.184,0.903
C4,-2.281,0.126,-0.010
C5,-1.239,-0.052,-0.900
C6,-0.138,0.812,-0.909
C7,0.964,0.611,-1.892
C8,2.390,0.832,-1.508
C9,1.905,-0.578,-1.769
C10,1.762,-1.494,-0.633
C11,1.997,-2.803,-0.705
C12,1.841,-3.714,0.459
F13,2.994,-4.340,0.751
F14,1.442,-3.086,1.568
F15,0.943,-4.681,0.206
C16,-0.119,1.856,0.004
C17,-1.163,2.054,0.910
H18,-2.455,2.275,3.341
H19,-3.288,3.310,2.156
H20,-4.228,2.255,3.234
H21,-3.129,-0.543,0.004
H22,-1.269,-0.882,-1.595
H23,0.710,0.855,-2.916
H24,3.062,1.271,-2.229
H25,2.593,1.084,-0.477
H26,2.217,-1.034,-2.699
H27,1.438,-1.067,0.309
H28,2.316,-3.288,-1.618
H29,0.720,2.538,0.015
H30,-1.112,2.878,1.604

Bonds of each atom but hydrogen, with their lengths:
C1: O2 1.413, H18 1.091, H19 1.092, H20 1.085
O2: C1 1.413, C3 1.359
C3: O2 1.359, C4 1.398, C17 1.391
C4: C3 1.398, C5 1.382, H21 1.080
C5: C4 1.382, C6 1.400, H22 1.083
C6: C5 1.400, C7 1.490, C16 1.387
C7: C6 1.490, C8 1.493, C9 1.521, H23 1.083
C8: C7 1.493, C9 1.514, H24 1.079, H25 1.081
C9: C7 1.521, C8 1.514, C10 1.466, H26 1.082
C10: C9 1.466, C11 1.332, H27 1.084
C11: C10 1.332, C12 1.486, H28 1.082
C12: C11 1.486, F13 1.344, F14 1.335, F15 1.344
F13: C12 1.344
F14: C12 1.335
F15: C12 1.344
C16: C6 1.387, C17 1.396, H29 1.081
C17: C3 1.391, C16 1.396, H30 1.079

Double bond: C10=C11
Aromatic bonds: C3:C4, C3:C17, C4:C5, C5:C6, C6:C16, C16:C17

SMILES: COc1ccc([C@H]2C[C@H]2/C=C/C(F)(F)F)cc1

atom,x (Å),y (Å),z (Å)
C1,0.710,-2.028,-4.205
C2,1.424,-1.836,-2.867
C3,2.939,-1.824,-3.069
C4,0.975,-0.567,-2.212
C5,0.391,-0.483,-1.009
C6,-0.030,0.762,-0.404
C7,-0.606,0.853,0.811
C8,-1.022,2.113,1.392
C9,-1.597,2.279,2.593
C10,-1.912,1.175,3.553
C11,-1.925,1.637,4.986
O12,-1.867,2.775,5.370
O13,-2.036,0.591,5.831
H14,0.930,-1.195,-4.875
H15,1.043,-2.946,-4.691
H16,-0.369,-2.079,-4.071
H17,1.165,-2.668,-2.208
H18,3.231,-0.984,-3.701
H19,3.462,-1.730,-2.119
H20,3.270,-2.741,-3.556
H21,1.150,0.349,-2.775
H22,0.215,-1.392,-0.440
H23,0.135,1.670,-0.977
H24,-0.770,-0.059,1.374
H25,-0.851,2.994,0.785
H26,-1.869,3.275,2.917
H27,-2.905,0.755,3.362
H28,-1.217,0.341,3.477
H29,-2.061,0.964,6.721

Bonds of each atom but hydrogen, with their lengths:
C1: C2 1.529, H14 1.091, H15 1.091, H16 1.088
C2: C1 1.529, C3 1.528, C4 1.497, H17 1.093
C3: C2 1.528, H18 1.091, H19 1.089, H20 1.090
C4: C2 1.497, C5 1.340, H21 1.089
C5: C4 1.340, C6 1.447, H22 1.087
C6: C5 1.447, C7 1.348, H23 1.086
C7: C6 1.348, C8 1.449, H24 1.084
C8: C7 1.449, C9 1.342, H25 1.083
C9: C8 1.342, C10 1.497, H26 1.082
C10: C9 1.497, C11 1.506, H27 1.095, H28 1.088
C11: C10 1.506, O12 1.202, O13 1.349
O12: C11 1.202
O13: C11 1.349, H29 0.965

Double bonds: C4=C5, C6=C7, C8=C9, C11=O12

SMILES: CC(C)/C=C/C=C/C=C\CC(=O)O